# Calculated bond strengths (isolated molecules, 298.15 K, ±0.6 kcal/mol)

## c1ncc(CCc2cncnn2)cn1

bond	radicals formed	bond dissociation enthalpy (kcal/mol)
C-C	[c]1cncnc1 + [CH2]Cc1cncnn1	105.4
C-C	[CH2]c1cncnc1 + [CH2]c1cncnn1	68.6
C-C	[CH2]Cc1cncnc1 + [c]1cncnn1	102.7
C-H	[c]1ncc(CCc2cncnn2)cn1 + hydrogen atom, [H]	109.3
C-H	[c]1ncncc1CCc1cncnn1 + hydrogen atom, [H]	105.8
C-H	[CH](Cc1cncnn1)c1cncnc1 + hydrogen atom, [H]	89.8
C-H	[CH](Cc1cncnc1)c1cncnn1 + hydrogen atom, [H]	89.3
C-H	[c]1ncnnc1CCc1cncnc1 + hydrogen atom, [H]	105.3
C-H	[c]1ncc(CCc2cncnc2)nn1 + hydrogen atom, [H]	110.8

## C#Cn1cnc(OC(F)(F)F)c1

bond	radicals formed	bond dissociation enthalpy (kcal/mol)
C-N	[C]#C + FC(F)(F)OC1=C[N]C=N1	103.5
C-O	C#Cn1c[c]nc1 + [O]C(F)(F)F	113.6
C-O	C#Cn1cnc([O])c1 + F[C](F)F	74.9
C-F	C#Cn1cnc(O[C](F)F)c1 + fluorine atom, [F]	127.2
C-H	[C]#Cn1cnc(OC(F)(F)F)c1 + hydrogen atom, [H]	127.3
C-H	C#Cn1[c]nc(OC(F)(F)F)c1 + hydrogen atom, [H]	119.4
C-H	C#Cn1[c]c(OC(F)(F)F)nc1 + hydrogen atom, [H]	123.7

## C=CC(OC(=O)CCC)C(F)(F)F

bond	radicals formed	bond dissociation enthalpy (kcal/mol)
C-C	vinyl radical, [CH]=C + CCCC(=O)O[CH]C(F)(F)F	100.1
C-O	C=C[CH]C(F)(F)F + CCCC([O])=O	73.0
C-O	C=CC([O])C(F)(F)F + CCC[C]=O	101.5
C-C	C=CC(O[C]=O)C(F)(F)F + [CH2]CC	95.1
C-C	[CH2]C(=O)OC(C=C)C(F)(F)F + ethyl radical, [CH2]C	85.6
C-C	[CH2]CC(=O)OC(C=C)C(F)(F)F + methyl radical, [CH3]	89.7
C-C	C=C[CH]OC(=O)CCC + F[C](F)F	80.7
C-F	C=CC(OC(=O)CCC)[C](F)F + fluorine atom, [F]	127.2
C-H	[CH]=CC(OC(=O)CCC)C(F)(F)F + hydrogen atom, [H]	112.3
C-H	C=[C]C(OC(=O)CCC)C(F)(F)F + hydrogen atom, [H]	110.8
C-H	C=C[C](OC(=O)CCC)C(F)(F)F + hydrogen atom, [H]	87.7
C-H	C=CC(OC(=O)[CH]CC)C(F)(F)F + hydrogen atom, [H]	94.2
C-H	C=CC(OC(=O)C[CH]C)C(F)(F)F + hydrogen atom, [H]	99.5
C-H	[CH2]CCC(=O)OC(C=C)C(F)(F)F + hydrogen atom, [H]	101.8